**Bonds broken and formed (computed, gas phase, 298.15 K, bond dissociation enthalpies in kcal/mol, ±0.5 kcal/mol)**

CCc1cc(O)ncn1 + hydrogen bromide, Br -> CCc1cc(Br)ncn1 + water, O: ΔH 7.8 kcal/mol
  broken: C-O in CCc1cc(O)ncn1 116.2, Br-H in hydrogen bromide, Br 87.2
  formed: C-Br in CCc1cc(Br)ncn1 77.0, O-H in water, O 118.6